Calculated positions (Å), molecules relaxed and distorted. Atoms in the order of the SMILES, hydrogens last

## C=CC(=C)/C=C\c1ccc(OC)cc1

0.555 eV higher:
28
positions
C 0.049 0.274 4.490
C -1.006 0.515 3.702
C -1.318 -0.233 2.484
C -2.335 0.150 1.696
C -0.525 -1.443 2.181
C 0.149 -1.712 1.053
C 0.360 -0.839 -0.112
C 0.513 0.551 -0.001
C 0.724 1.335 -1.118
C 0.786 0.752 -2.387
O 0.984 1.612 -3.421
C 1.042 1.049 -4.716
C 0.657 -0.625 -2.520
C 0.457 -1.404 -1.379
H 0.895 -0.670 4.215
H 0.229 0.865 5.376
H -1.688 1.320 3.952
H -2.582 -0.393 0.795
H -2.926 1.024 1.940
H -0.518 -2.198 2.959
H 0.601 -2.695 0.976
H 0.478 1.016 0.974
H 0.852 2.404 -1.034
H 1.165 1.883 -5.400
H 0.121 0.516 -4.957
H 1.891 0.370 -4.815
H 0.716 -1.104 -3.485
H 0.367 -2.477 -1.489

Relaxed:
28
positions
C 0.049 0.274 4.490
C -1.006 0.515 3.702
C -1.318 -0.233 2.484
C -2.335 0.150 1.696
C -0.525 -1.443 2.181
C 0.149 -1.712 1.053
C 0.360 -0.839 -0.112
C 0.513 0.551 -0.001
C 0.724 1.335 -1.118
C 0.786 0.752 -2.387
O 0.984 1.612 -3.421
C 1.042 1.049 -4.716
C 0.657 -0.625 -2.520
C 0.457 -1.404 -1.379
H 0.755 -0.513 4.261
H 0.229 0.865 5.376
H -1.688 1.320 3.952
H -2.582 -0.393 0.795
H -2.926 1.024 1.940
H -0.518 -2.198 2.959
H 0.601 -2.695 0.976
H 0.478 1.016 0.974
H 0.852 2.404 -1.034
H 1.165 1.883 -5.400
H 0.121 0.516 -4.957
H 1.891 0.370 -4.815
H 0.716 -1.104 -3.485
H 0.367 -2.477 -1.489

## Fc1cc(C(F)(F)F)no1

Relaxed:
11
positions
F 2.619 0.384 1.763
C 1.504 0.400 1.096
C 0.910 -0.523 0.308
C -0.263 0.171 -0.078
C -1.360 -0.327 -0.976
F -1.076 -1.566 -1.387
F -2.531 -0.364 -0.347
F -1.499 0.439 -2.054
N -0.349 1.373 0.426
O 0.804 1.522 1.194
H 1.239 -1.510 0.053

1.979 eV higher:
11
positions
F 2.619 0.384 1.763
C 1.504 0.400 1.096
C 0.910 -0.523 0.308
C -0.263 0.171 -0.078
C -1.360 -0.327 -0.976
F -1.076 -1.566 -1.387
F -2.531 -0.364 -0.347
F -1.499 0.439 -2.054
N -0.349 1.373 0.426
O 0.595 1.859 1.222
H 1.239 -1.510 0.053